# Heats of reaction (calculated, isolated molecules, 298.15 K, ±3 kJ/mol)

{"reaction": "CC(F)CCS + C -> CCC(C)F + CS", "heat_of_reaction_kj_per_mol": 15}
{"reaction": "CC(F)CCS + ClCl -> CC(F)C(Cl)CS + Cl", "heat_of_reaction_kj_per_mol": -122}
{"reaction": "CC(F)CCS + ClCl -> CC(F)(Cl)CCS + Cl", "heat_of_reaction_kj_per_mol": -134}
{"reaction": "CC(F)CCS + C -> CC + FCCCS", "heat_of_reaction_kj_per_mol": 32}
{"reaction": "CC(F)CCS(C)(=O)=O + ClCl -> CS(=O)(=O)CCC(F)CCl + Cl", "heat_of_reaction_kj_per_mol": -110}
{"reaction": "CC(F)CCS(C)(=O)=O + C -> CCC(C)F + CS(C)(=O)=O", "heat_of_reaction_kj_per_mol": 13}
{"reaction": "CC(F)CCS(C)(=O)=O + C -> CC(C)F + CCS(C)(=O)=O", "heat_of_reaction_kj_per_mol": 10}
{"reaction": "CC(F)CCS(C)(=O)=O + ClCl -> CC(F)CCS(=O)(=O)CCl + Cl", "heat_of_reaction_kj_per_mol": -96}
{"reaction": "CC(N)CCC(C)(C)C + ClCl -> CC(C)(C)CCC(C)(N)Cl + Cl", "heat_of_reaction_kj_per_mol": -158}
{"reaction": "CC(N)CCC(C)(C)C + ClCl -> CC(C)(C)CCC(N)CCl + Cl", "heat_of_reaction_kj_per_mol": -122}
{"reaction": "CC(N)CCC(C)(C)C + C -> CC + CC(C)(C)CCCN", "heat_of_reaction_kj_per_mol": 25}
{"reaction": "CC(N)CCC1CC1 + ClCl -> CC(N)CC(Cl)C1CC1 + Cl", "heat_of_reaction_kj_per_mol": -138}
{"reaction": "CC(N)CCC1CC1 + C -> CCCC1CC1 + CCN", "heat_of_reaction_kj_per_mol": 25}
{"reaction": "CC(N)CCC1CC1 + [H][H] -> CC(C)CCC(C)N", "heat_of_reaction_kj_per_mol": -156}
{"reaction": "CC(N)CCC1CC1 + [H][H] -> CCCCCC(C)N", "heat_of_reaction_kj_per_mol": -148}
{"reaction": "CC(N)CCCc1ccccc1 + ClCl -> CC(N)CCCc1ccccc1Cl + Cl", "heat_of_reaction_kj_per_mol": -127}
{"reaction": "CC(N)CCCc1ccccc1 + O[N+](=O)[O-] -> CC(N)CCCc1ccccc1[N+](=O)[O-] + O", "heat_of_reaction_kj_per_mol": -119}
{"reaction": "CC(N)CCCc1ccccc1 + ClCl -> CC(N)CCCc1cccc(Cl)c1 + Cl", "heat_of_reaction_kj_per_mol": -125}
{"reaction": "CC(N)CCCc1ccccc1 + O[N+](=O)[O-] -> CC(N)CCCc1cccc([N+](=O)[O-])c1 + O", "heat_of_reaction_kj_per_mol": -130}
{"reaction": "CC(N)CCN(C)C + ClCl -> CN(C)CCC(C)(N)Cl + Cl", "heat_of_reaction_kj_per_mol": -163}
{"reaction": "CC(N)CCN(C)C + C -> CCC(C)N + CN(C)C", "heat_of_reaction_kj_per_mol": 19}
{"reaction": "CC(N)CCN(C)C + ClCl -> CC(N)C(Cl)CN(C)C + Cl", "heat_of_reaction_kj_per_mol": -129}
{"reaction": "CC(N)CCN(C)C + C -> CC(C)N + CCN(C)C", "heat_of_reaction_kj_per_mol": 14}